Vibrations, calculated (isolated molecules, harmonic)

C[Si](C)(C)[C@@H]1CC[C@@H]2CC[C@H]3C[C@@H](N)[C@@]231, C13H25NSi:

Frequencies (harmonic, cm-1): 46, 69, 86, 106, 130, 142, 149, 158, 171, 186, 202, 211, 222, 242, 252, 278, 321, 350, 369, 409, 460, 523, 538, 592, 604, 634, 654, 679, 694, 700, 712, 759, 768, 784, 822, 832, 843, 856, 859, 866, 876, 909, 922, 948, 962, 982, 999, 1020, 1036, 1056, 1065, 1069, 1087, 1102, 1130, 1156, 1182, 1188, 1218, 1229, 1236, 1247, 1258, 1274, 1279, 1286, 1286, 1294, 1299, 1314, 1321, 1330, 1340, 1343, 1357, 1382, 1428, 1459, 1460, 1461, 1470, 1472, 1477, 1483, 1489, 1500, 1510, 1512, 1658, 2998, 3024, 3024, 3024, 3026, 3035, 3037, 3040, 3047, 3049, 3053, 3073, 3081, 3090, 3093, 3100, 3101, 3102, 3105, 3110, 3113, 3115, 3124, 3496, 3583
Zero-point energy: 9.750 eV
Entropy at 298.15 K (vibrations below 60 cm^-1 counted as 60): 544.3 J/(mol K)
Rotational constants (GHz): 0.791, 0.440, 0.407

C[Si](C)(C)[C@@H]1CC[C@@H]2CC[C@H]3C[C@H](N)[C@]231, C13H25NSi:

Frequencies (harmonic, cm-1): 33, 83, 121, 123, 139, 149, 171, 178, 180, 193, 204, 216, 229, 234, 246, 280, 317, 350, 383, 422, 448, 484, 528, 575, 588, 602, 641, 679, 693, 696, 696, 758, 760, 773, 803, 824, 844, 857, 858, 859, 876, 892, 901, 909, 933, 956, 983, 999, 1017, 1037, 1070, 1090, 1118, 1141, 1153, 1164, 1173, 1198, 1202, 1217, 1224, 1264, 1265, 1276, 1282, 1284, 1287, 1290, 1295, 1297, 1310, 1322, 1350, 1369, 1387, 1459, 1460, 1462, 1470, 1474, 1478, 1482, 1486, 1492, 1495, 1502, 1516, 1620, 1652, 2955, 2969, 2977, 3022, 3023, 3026, 3032, 3042, 3048, 3052, 3063, 3085, 3093, 3101, 3102, 3103, 3104, 3105, 3108, 3112, 3114, 3116, 3137, 3495, 3579
Zero-point energy: 9.755 eV
Entropy at 298.15 K (vibrations below 60 cm^-1 counted as 60): 536.6 J/(mol K)
Rotational constants (GHz): 0.795, 0.416, 0.385

C[Si](C)(C)[C@@H]1CC[C@@H]2CCC[C@@H]2C1, C12H24Si:

Frequencies (harmonic, cm-1): 24, 60, 89, 105, 142, 148, 162, 168, 181, 187, 193, 206, 248, 270, 307, 353, 357, 413, 433, 577, 600, 629, 663, 674, 695, 698, 722, 761, 780, 785, 795, 854, 856, 858, 877, 888, 900, 907, 921, 942, 991, 1026, 1034, 1040, 1067, 1081, 1113, 1132, 1148, 1187, 1197, 1227, 1243, 1265, 1284, 1285, 1288, 1293, 1294, 1300, 1318, 1328, 1338, 1354, 1361, 1378, 1383, 1398, 1401, 1459, 1461, 1461, 1471, 1472, 1478, 1486, 1487, 1493, 1495, 1505, 1523, 2963, 3004, 3007, 3015, 3020, 3025, 3025, 3025, 3030, 3043, 3050, 3056, 3056, 3063, 3066, 3082, 3092, 3105, 3106, 3108, 3108, 3110, 3111, 3111
Zero-point energy: 9.135 eV
Entropy at 298.15 K (vibrations below 60 cm^-1 counted as 60): 519.1 J/(mol K)
Rotational constants (GHz): 1.253, 0.411, 0.376

C[Si](C)(C)[C@@H]1CC[C@H]2CCC[C@@H]2C1, C12H24Si:

Frequencies (harmonic, cm-1): 25, 57, 79, 97, 145, 148, 160, 165, 178, 184, 194, 205, 252, 262, 310, 329, 352, 429, 457, 496, 568, 622, 634, 674, 694, 697, 720, 762, 767, 783, 800, 846, 858, 859, 866, 887, 914, 921, 937, 969, 998, 1022, 1030, 1072, 1074, 1106, 1123, 1146, 1154, 1158, 1218, 1232, 1248, 1266, 1282, 1285, 1287, 1293, 1295, 1303, 1324, 1326, 1328, 1349, 1351, 1369, 1382, 1401, 1407, 1459, 1461, 1461, 1471, 1472, 1478, 1485, 1490, 1492, 1497, 1500, 1520, 2965, 2970, 2978, 2999, 3006, 3010, 3025, 3025, 3026, 3034, 3036, 3054, 3060, 3062, 3065, 3085, 3094, 3105, 3106, 3108, 3110, 3111, 3112, 3112
Zero-point energy: 9.124 eV
Entropy at 298.15 K (vibrations below 60 cm^-1 counted as 60): 522.6 J/(mol K)
Rotational constants (GHz): 1.434, 0.365, 0.327